**Computed electron affinities of radicals (isolated molecules, 298.15 K, machine-learned potential, ±0.6 kcal/mol)**

radical	anion	electron affinity (kcal/mol)
CC(C)(C)C1CC[N]C1	CC(C)(C)C1CC[N-]C1	16.7
COC(=O)[CH]OC(=O)NCOC(C)=O	COC(=O)[CH-]OC(=O)NCOC(C)=O	44.5
[CH2]C(=O)OCNC(=O)OCC(=O)OC	[CH2-]C(=O)OCNC(=O)OCC(=O)OC	49.1
N#Cc1ccc([NH])cn1	N#Cc1ccc([NH-])cn1	62.7
COC(=O)COC(=O)[N]COC(C)=O	COC(=O)COC(=O)[N-]COC(C)=O	76.5